# Proton affinities of COC(C)(O)NC(C)=O, calculated (isolated molecules, 298.15 K, ±0.5 kcal/mol)

| ion formed | atom | proton affinity (kcal/mol) |
| --- | --- | --- |
| COC(C)(O)NC(C)=[OH+] | O | 214.5 |